Computed enthalpies of isomers of C10H10O2 (isolated molecules, 298.15 K, ±0.9 kJ/mol):

isomer	ΔH relative to the lowest isomer listed (kJ/mol)
CC#CCO/C=C/c1ccco1	0
CC#CCO/C=C\c1ccco1	1